Enthalpies of isomers, computed (isolated molecules, 298.15 K, ±0.9 kJ/mol)

C12H14O

isomer: ΔH relative to the lowest isomer listed (kJ/mol)
C(=C\C1CCC1)/Oc1ccccc1: 1
C(=C/C1CCC1)/Oc1ccccc1: 0

C10H18OS

C=CO[C@H](/C=C\SC)C(C)(C)C: 0
C=CO[C@H](/C=C/SC)C(C)(C)C: 8